Reaction thermochemistry, computed (isolated molecules, 298.15 K, ±0.8 kcal/mol)

reaction	heat of reaction (kcal/mol)
CSC=C=CCc1ccc(C(F)(F)F)cc1 + hydrogen, [H][H] ⇌ CSC=CCCc1ccc(C(F)(F)F)cc1	-39.5